**Bonds broken and formed, computed (gas phase, 298.15 K, bond dissociation enthalpies in kJ/mol, machine-learned potential, ±2 kJ/mol)**

N#CCNS(=O)(=O)c1cccc(CN)c1 + ClCl -> N#CCNS(=O)(=O)c1cccc(Cl)c1 + NCCl; broken C-C in N#CCNS(=O)(=O)c1cccc(CN)c1 407.8, Cl-Cl in ClCl 242.0; formed C-Cl in N#CCNS(=O)(=O)c1cccc(Cl)c1 403.6, C-Cl in NCCl 342.8; ΔH 649.8 - 746.4 = -96.6 kJ/mol

COC(=O)C1CC(Cl)CCC1=O + N -> NC1CC(Cl)CCC1=O + COC=O; broken C-C in COC(=O)C1CC(Cl)CCC1=O 353.0, N-H in N 448.6; formed C-N in NC1CC(Cl)CCC1=O 333.7, C-H in COC=O 415.9; ΔH 801.6 - 749.6 = 52.0 kJ/mol

CC(=O)Nc1coc(C(C)(C)C)n1 + N -> CC(=O)NN + CC(C)(C)c1ncco1; broken N-C in CC(=O)Nc1coc(C(C)(C)C)n1 497.9, N-H in N 448.6; formed N-N in CC(=O)NN 321.1, C-H in CC(C)(C)c1ncco1 497.1; ΔH 946.5 - 818.2 = 128.3 kJ/mol

CC(=O)OC(O)C(=O)OC[N+](=O)[O-] + [H][H] -> C[N+](=O)[O-] + CC(=O)OC(O)C(=O)O; broken C-O in CC(=O)OC(O)C(=O)OC[N+](=O)[O-] 367.7, H-H in [H][H] 435.4; formed C-H in C[N+](=O)[O-] 422.7, O-H in CC(=O)OC(O)C(=O)O 467.7; ΔH 803.1 - 890.4 = -87.3 kJ/mol

Cc1cn(C(C)C)nn1 + ClCl -> Cc1nnn(C(C)C)c1Cl + Cl; broken C-H in Cc1cn(C(C)C)nn1 503.5, Cl-Cl in ClCl 242.0; formed C-Cl in Cc1nnn(C(C)C)c1Cl 423.5, H-Cl in Cl 431.1; ΔH 745.5 - 854.6 = -109.1 kJ/mol